**Computed geometry (gas phase, Å, at the energy minimum)**

COC(=O)[C@@H]1CCN(Cl)C1, C6H10ClNO2

Rotational constants (GHz): 2.504, 0.576, 0.510

20
COC(=O)[C@@H]1CCN(Cl)C1 C6H10ClNO2
C 0.2060 0.2338 -0.6577
O 0.4254 1.3335 1.4867
H -1.1526 1.8875 -0.2361
C -0.3673 -1.1934 -0.5996
Cl -2.5724 -2.4456 -1.2855
C -2.1849 0.1559 -1.0569
C 0.8601 0.5778 0.6561
H 0.3185 -1.9570 -0.9535
C -1.0077 1.1249 -0.9964
O 2.0025 -0.1112 0.8072
H 0.9651 0.2858 -1.4350
H 3.5696 -0.4899 2.0170
N -1.5217 -1.0788 -1.4941
H -0.6869 -1.4401 0.4206
H 2.9025 1.1590 2.1817
H -0.8587 1.6076 -1.9584
C 2.6658 0.1060 2.0590
H 2.0306 -0.2144 2.8807
H -2.9569 0.4351 -1.7683
H -2.6373 0.0236 -0.0675

COC(=O)[C@@H]1CCN(N)C1, C6H12N2O2

Rotational constants (GHz): 2.973, 0.749, 0.663

22
COC(=O)[C@@H]1CCN(N)C1 C6H12N2O2
H -3.2589 -0.4517 2.2358
H 2.2600 -1.6298 -3.4284
C -0.9644 -0.5699 0.0066
H -0.5989 0.9967 -1.4302
H -0.2607 0.3721 2.3727
C -0.9209 0.9634 1.7171
N -2.4745 -0.8987 1.7812
H 0.8984 1.8630 0.9188
H 3.2002 -0.3553 -2.6027
N -1.8242 0.0798 0.9846
C 1.2495 0.1093 -0.9199
H -1.8414 -1.2218 2.5145
H -1.4843 1.6614 2.3335
C 2.4559 -1.1379 -2.4830
H -1.5542 -1.0787 -0.7495
C -0.1228 0.5960 -0.5378
H -0.3126 -1.3103 0.4985
H 2.8080 -1.8526 -1.7435
O 2.2602 0.2627 -0.2822
C -0.1165 1.6309 0.6073
H -0.6019 2.5475 0.2810
O 1.2038 -0.5765 -2.0744

COC(=O)N1CC[C@@H](C#N)C1, C7H10N2O2

Rotational constants (GHz): 2.601, 0.597, 0.498

21
COC(=O)N1CC[C@@H](C#N)C1 C7H10N2O2
C -0.1297 0.4819 -0.9400
H 4.1690 -0.6527 -0.2049
C -2.1988 0.5875 0.2700
O 1.2210 -1.2646 1.9204
C -2.1022 1.5301 -2.0527
H -1.9419 -0.4891 -1.5844
C 3.4321 -0.9280 0.5408
C -1.6476 0.4711 -1.1582
H 3.6650 -0.4699 1.4980
H -1.6198 -1.3575 1.0684
H 0.4120 -0.0322 -1.7291
H 3.3938 -2.0071 0.6623
N -0.0116 -0.2164 0.3294
H 0.2420 1.5068 -0.8751
N -2.4562 2.3830 -2.7485
H -1.1385 -0.0080 2.0939
H -3.2433 0.2976 0.3414
H -2.1002 1.6186 0.6077
O 2.1848 -0.4370 0.0420
C 1.1382 -0.6896 0.8571
C -1.2680 -0.3244 1.0617

COC(=O)N1CC[C@@H](C(C)=O)C1, C8H13NO3

Rotational constants (GHz): 1.681, 0.575, 0.534

25
COC(=O)N1CC[C@@H](C(C)=O)C1 C8H13NO3
C -0.1216 -0.7551 -2.0465
C -0.9695 0.2210 -1.2292
H -0.6197 1.2454 -1.3499
C 0.9859 -1.1668 -1.0793
H -0.7101 -1.6325 -2.3138
C -2.7347 1.9522 2.0607
C 2.0832 -0.1135 -0.9909
H 4.0450 0.2204 -0.2316
C -1.2873 0.3197 1.2511
H -0.2474 -2.2762 0.3228
O -2.1255 1.3289 0.9285
H -1.9783 2.3652 2.7226
O 2.1011 0.8471 -1.7283
N -0.7520 -0.2347 0.1445
H 3.3612 -1.3675 0.2239
H 2.7901 0.1014 1.0055
H 1.4608 -2.1119 -1.3503
H 0.2676 -0.2968 -2.9507
H 0.8449 -1.1584 1.1353
H -3.3354 1.2342 2.6128
H -2.0249 0.1813 -1.4899
C 3.1458 -0.3128 0.0611
H -3.3588 2.7405 1.6550
C 0.2333 -1.2980 0.2476
O -1.0539 -0.0332 2.3891